## Computed isomers (isolated molecules, 298.15 K, ±0.013 eV)

### C7H9N

isomer: relative enthalpy (eV)
Cc1ccccc1N: 0.000
c1cc2c([nH]1)CCC2: 0.697
C#CCN1C=CCC1: 2.993
C#CC1=C[C@H](CN)C1: 3.506
C#C[C@H]1C=C1N(C)C: 4.806

### C4H5F3

C=C(C)C(F)(F)F: 0.000
C/C=C/C(F)(F)F: 0.016
C=CCC(F)(F)F: 0.029
FC(F)(F)C1CC1: 0.282
C/C(F)=C/C(F)F: 0.454
FC/C=C/C(F)F: 0.731

### C17H27FN2O2Si

C[C@H]1C[C@@](F)([Si](C)(C)C[N+](=O)[O-])C[C@@H]1CCCc1cccnc1: 0.000
C[C@H]1C[C@](F)([Si](C)(C)C[N+](=O)[O-])C[C@@H]1CCCc1cccnc1: 0.057
C[C@H]1C[C@](F)([Si](C)(C)C[N+](=O)[O-])C[C@H]1CCCc1cccnc1: 0.104
C[C@H]1C[C@@](F)([Si](C)(C)C[N+](=O)[O-])C[C@H]1CCCc1cccnc1: 0.133

### C17H30N2O2S

C[C@H]1C[C@H]2[C@@H](CCOC(=O)[C@@H]3CCCSC3)CCN[C@H]2CN1: 0.000
C[C@H]1C[C@H]2[C@H](CCOC(=O)[C@H]3CCCSC3)CCN[C@@H]2CN1: 0.068
C[C@H]1C[C@H]2[C@H](CCOC(=O)[C@H]3CCCSC3)CCN[C@H]2CN1: 0.319
C[C@H]1C[C@@H]2[C@H](CCOC(=O)[C@H]3CCCSC3)CCN[C@H]2CN1: 0.320

### C7H10O2

C/C(=C\C1CC1)C(=O)O: 0.000
C/C(=C/C1CC1)C(=O)O: 0.074

### C6H10O2Si

C=C[C@H]1C(=O)OC[C@@H]1[SiH3]: 0.000
C=C[C@H]1C(=O)OC[C@H]1[SiH3]: 0.060

### C11H13NO4S

CS(=O)(=O)CC(=O)/C=C(\O)c1ccc(N)cc1: 0.000
CS(=O)(=O)CC(=O)/C=C(/O)c1ccc(N)cc1: 0.531

### C9H14OS

C=C[C@H](CO)S/C=C/C(=C)C: 0.000
C=C[C@H](CO)S/C=C\C(=C)C: 0.127